# Geometry and vibrations, computed (isolated molecules, Å, at the energy minimum)

## COC(=O)c1cccc(CCN)c1, C10H13NO2

26
COC(=O)c1cccc(CCN)c1 C10H13NO2
H -1.905 4.580 0.936
C -1.157 4.576 0.148
H 0.376 -3.387 0.954
H -1.608 -0.274 0.312
C 1.656 -1.101 0.677
C -0.535 -0.169 0.410
C 0.010 1.113 0.399
O -2.117 2.153 0.099
C -0.623 -3.112 -0.919
H 3.274 0.305 0.765
H 1.011 -2.268 -1.801
O -0.293 3.444 0.289
H 2.299 -1.964 0.785
H 1.803 2.286 0.518
H -1.072 -4.105 -0.896
C 1.387 1.291 0.526
C -0.924 2.259 0.246
N 0.611 -3.192 -1.696
H -0.513 5.444 0.224
H 0.416 -3.529 -2.629
C 0.279 -1.291 0.551
H -1.657 4.550 -0.816
H -1.365 -2.427 -1.347
C 2.206 0.178 0.665
H -1.241 -2.689 1.090
C -0.317 -2.672 0.509

Vibrational wavenumbers, cm⁻¹: 31, 41, 90, 110, 129, 161, 169, 208, 244, 266, 323, 352, 382, 425, 440, 487, 523, 595, 679, 710, 766, 790, 828, 854, 876, 884, 939, 945, 954, 1004, 1017, 1025, 1061, 1108, 1124, 1138, 1169, 1186, 1186, 1214, 1219, 1235, 1321, 1324, 1343, 1346, 1372, 1424, 1472, 1484, 1488, 1496, 1508, 1517, 1522, 1633, 1656, 1659, 1778, 2984, 3048, 3065, 3080, 3102, 3147, 3179, 3180, 3187, 3198, 3222, 3500, 3588
Zero-point energy: 572 kJ/mol
Entropy at 298.15 K (vibrations below 60 cm^-1 counted as 60): 469.8 J/(mol K)
Rotational constants (GHz): 1.653, 0.411, 0.359

## C#CCCC(=O)OCc1ccc(C#N)cc1, C13H11NO2

27
C#CCCC(=O)OCc1ccc(C#N)cc1 C13H11NO2
H -2.627 1.657 0.447
N 4.416 2.870 -1.275
H -0.027 -3.526 0.881
H 0.481 0.788 2.200
C -0.313 2.025 -0.850
C 0.441 -2.403 -0.819
O -2.149 -0.287 0.246
C 3.361 2.569 -0.904
H 2.746 1.466 1.443
H 1.797 -0.942 -1.898
C 0.949 2.397 -1.287
C 2.051 2.192 -0.453
H -1.933 0.926 1.916
C 0.617 1.253 1.234
C -0.467 -3.286 -0.087
H -1.169 2.175 -1.494
C -0.489 1.450 0.409
C 1.155 -1.621 -1.394
H 1.089 2.845 -2.259
H -2.462 -3.287 0.729
H -0.599 -4.219 -0.632
O -1.093 -1.272 1.972
C -1.833 -2.625 0.135
C 1.885 1.622 0.809
C -1.647 -1.345 0.905
C -1.855 0.998 0.835
H -2.324 -2.420 -0.812

Vibrational wavenumbers, cm⁻¹: 26, 31, 36, 56, 92, 100, 140, 161, 194, 239, 268, 308, 333, 371, 406, 417, 435, 513, 527, 548, 570, 638, 650, 655, 658, 704, 713, 763, 832, 843, 853, 856, 874, 954, 979, 993, 1003, 1021, 1037, 1042, 1064, 1132, 1178, 1199, 1219, 1242, 1245, 1259, 1287, 1323, 1354, 1362, 1382, 1413, 1445, 1480, 1486, 1500, 1548, 1615, 1662, 1792, 2177, 2279, 3064, 3075, 3093, 3109, 3144, 3154, 3186, 3203, 3209, 3216, 3456
Zero-point energy: 547 kJ/mol
Entropy at 298.15 K (vibrations below 60 cm^-1 counted as 60): 516.2 J/(mol K)
Rotational constants (GHz): 0.948, 0.340, 0.291